Tautomers, computed (gas phase, 298.15 K, ±0.4 kcal/mol):

tautomer A: tautomer B, ΔH (A to B) (kcal/mol), ΔG (A to B) (kcal/mol), B at equilibrium (%)
O=C(O)C1COOC1: OC(O)=C1COOC1, 26.6, 25.3, <1